Calculated deprotonation enthalpies of Oc1cc(O)nc(O)c1 (isolated molecules, 298.15 K, ±2 kJ/mol)

ion formed: atom, deprotonation enthalpy (kJ/mol)
[O-]c1cc(O)nc(O)c1: O, 1414
[O-]c1cc(O)cc(O)n1: O, 1433